Bond strengths, calculated (isolated molecules, 298.15 K, machine-learned potential, ±2 kJ/mol)

C[Si](C)(C)c1cc(-c2ccc(Cl)cc2)[nH]n1:

{"bond": "C-Si", "radicals_formed": "[CH3] + C[Si](C)c1cc(-c2ccc(Cl)cc2)[nH]n1", "bond_dissociation_enthalpy_kj_per_mol": 384.7}
{"bond": "C-Si", "radicals_formed": "C[Si](C)C + Clc1ccc(-c2c[c]n[nH]2)cc1", "bond_dissociation_enthalpy_kj_per_mol": 458.3}
{"bond": "C-C", "radicals_formed": "C[Si](C)(C)c1c[c][nH]n1 + Clc1cc[c]cc1", "bond_dissociation_enthalpy_kj_per_mol": 526.4}
{"bond": "C-Cl", "radicals_formed": "C[Si](C)(C)c1cc(-c2cc[c]cc2)[nH]n1 + [Cl]", "bond_dissociation_enthalpy_kj_per_mol": 405.7}
{"bond": "C-H", "radicals_formed": "[CH2][Si](C)(C)c1cc(-c2ccc(Cl)cc2)[nH]n1 + [H]", "bond_dissociation_enthalpy_kj_per_mol": 424.2}
{"bond": "C-H", "radicals_formed": "C[Si](C)(C)c1[c]c(-c2ccc(Cl)cc2)[nH]n1 + [H]", "bond_dissociation_enthalpy_kj_per_mol": 500.0}
{"bond": "C-H", "radicals_formed": "C[Si](C)(C)c1cc(-c2[c]cc(Cl)cc2)[nH]n1 + [H]", "bond_dissociation_enthalpy_kj_per_mol": 468.6}
{"bond": "C-H", "radicals_formed": "C[Si](C)(C)c1cc(-c2c[c]c(Cl)cc2)[nH]n1 + [H]", "bond_dissociation_enthalpy_kj_per_mol": 479.1}
{"bond": "N-H", "radicals_formed": "C[Si](C)(C)C1=N[N]C(c2ccc(Cl)cc2)=C1 + [H]", "bond_dissociation_enthalpy_kj_per_mol": 413.8}

C[Si](C)(C)c1cc(-c2ccc(N)cc2)[nH]n1:

{"bond": "C-Si", "radicals_formed": "[CH3] + C[Si](C)c1cc(-c2ccc(N)cc2)[nH]n1", "bond_dissociation_enthalpy_kj_per_mol": 384.3}
{"bond": "C-Si", "radicals_formed": "C[Si](C)C + Nc1ccc(-c2c[c]n[nH]2)cc1", "bond_dissociation_enthalpy_kj_per_mol": 456.4}
{"bond": "C-C", "radicals_formed": "C[Si](C)(C)c1c[c][nH]n1 + Nc1cc[c]cc1", "bond_dissociation_enthalpy_kj_per_mol": 530.0}
{"bond": "C-N", "radicals_formed": "C[Si](C)(C)c1cc(-c2cc[c]cc2)[nH]n1 + [NH2]", "bond_dissociation_enthalpy_kj_per_mol": 437.9}
{"bond": "C-H", "radicals_formed": "[CH2][Si](C)(C)c1cc(-c2ccc(N)cc2)[nH]n1 + [H]", "bond_dissociation_enthalpy_kj_per_mol": 424.6}
{"bond": "C-H", "radicals_formed": "C[Si](C)(C)c1[c]c(-c2ccc(N)cc2)[nH]n1 + [H]", "bond_dissociation_enthalpy_kj_per_mol": 500.2}
{"bond": "C-H", "radicals_formed": "C[Si](C)(C)c1cc(-c2[c]cc(N)cc2)[nH]n1 + [H]", "bond_dissociation_enthalpy_kj_per_mol": 467.4}
{"bond": "C-H", "radicals_formed": "C[Si](C)(C)c1cc(-c2c[c]c(N)cc2)[nH]n1 + [H]", "bond_dissociation_enthalpy_kj_per_mol": 474.2}
{"bond": "N-H", "radicals_formed": "C[Si](C)(C)c1cc(-c2ccc([NH])cc2)[nH]n1 + [H]", "bond_dissociation_enthalpy_kj_per_mol": 374.6}
{"bond": "N-H", "radicals_formed": "C[Si](C)(C)C1=N[N]C(c2ccc(N)cc2)=C1 + [H]", "bond_dissociation_enthalpy_kj_per_mol": 402.6}

C[Si](C)(C)c1cc(B(O)O)[nH]n1:

{"bond": "C-Si", "radicals_formed": "[CH3] + C[Si](C)c1cc(B(O)O)[nH]n1", "bond_dissociation_enthalpy_kj_per_mol": 384.1}
{"bond": "C-Si", "radicals_formed": "C[Si](C)C + OB(O)c1c[c]n[nH]1", "bond_dissociation_enthalpy_kj_per_mol": 458.6}
{"bond": "C-B", "radicals_formed": "C[Si](C)(C)c1c[c][nH]n1 + O[B]O", "bond_dissociation_enthalpy_kj_per_mol": 536.1}
{"bond": "B-O", "radicals_formed": "C[Si](C)(C)c1cc([B]O)[nH]n1 + [OH]", "bond_dissociation_enthalpy_kj_per_mol": 624.8}
{"bond": "C-H", "radicals_formed": "[CH2][Si](C)(C)c1cc(B(O)O)[nH]n1 + [H]", "bond_dissociation_enthalpy_kj_per_mol": 423.3}
{"bond": "C-H", "radicals_formed": "C[Si](C)(C)c1[c]c(B(O)O)[nH]n1 + [H]", "bond_dissociation_enthalpy_kj_per_mol": 495.8}
{"bond": "O-H", "radicals_formed": "C[Si](C)(C)c1cc(B([O])O)[nH]n1 + [H]", "bond_dissociation_enthalpy_kj_per_mol": 489.0}
{"bond": "N-H", "radicals_formed": "C[Si](C)(C)C1=N[N]C(B(O)O)=C1 + [H]", "bond_dissociation_enthalpy_kj_per_mol": 448.9}

C[Si](C)(C)c1cc(C2CO2)n[nH]1:

{"bond": "C-Si", "radicals_formed": "[CH3] + C[Si](C)c1cc(C2CO2)n[nH]1", "bond_dissociation_enthalpy_kj_per_mol": 384.5}
{"bond": "C-Si", "radicals_formed": "C[Si](C)C + [c]1cc(C2CO2)n[nH]1", "bond_dissociation_enthalpy_kj_per_mol": 472.4}
{"bond": "C-C", "radicals_formed": "C[Si](C)(C)c1c[c]n[nH]1 + [CH]1CO1", "bond_dissociation_enthalpy_kj_per_mol": 480.5}
{"bond": "C-H", "radicals_formed": "[CH2][Si](C)(C)c1cc(C2CO2)n[nH]1 + [H]", "bond_dissociation_enthalpy_kj_per_mol": 424.4}
{"bond": "C-H", "radicals_formed": "C[Si](C)(C)c1[c]c(C2CO2)n[nH]1 + [H]", "bond_dissociation_enthalpy_kj_per_mol": 503.3}
{"bond": "C-H", "radicals_formed": "C[Si](C)(C)c1cc([C]2CO2)n[nH]1 + [H]", "bond_dissociation_enthalpy_kj_per_mol": 418.9}
{"bond": "C-H", "radicals_formed": "C[Si](C)(C)c1cc(C2[CH]O2)n[nH]1 + [H]", "bond_dissociation_enthalpy_kj_per_mol": 432.6}
{"bond": "N-H", "radicals_formed": "C[Si](C)(C)C1=CC(C2CO2)=N[N]1 + [H]", "bond_dissociation_enthalpy_kj_per_mol": 445.1}

Cc1cc(C#N)n[nH]1:

{"bond": "C-C", "radicals_formed": "[CH3] + N#Cc1c[c][nH]n1", "bond_dissociation_enthalpy_kj_per_mol": 471.6}
{"bond": "C-C", "radicals_formed": "Cc1c[c]n[nH]1 + [C]#N", "bond_dissociation_enthalpy_kj_per_mol": 573.9}
{"bond": "C-H", "radicals_formed": "[CH2]c1cc(C#N)n[nH]1 + [H]", "bond_dissociation_enthalpy_kj_per_mol": 379.6}
{"bond": "C-H", "radicals_formed": "Cc1[c]c(C#N)n[nH]1 + [H]", "bond_dissociation_enthalpy_kj_per_mol": 510.1}
{"bond": "N-H", "radicals_formed": "CC1=CC(C#N)=N[N]1 + [H]", "bond_dissociation_enthalpy_kj_per_mol": 443.6}

Cc1cc(C(F)(F)F)n[nH]1:

{"bond": "C-C", "radicals_formed": "[CH3] + FC(F)(F)c1c[c][nH]n1", "bond_dissociation_enthalpy_kj_per_mol": 470.5}
{"bond": "C-C", "radicals_formed": "Cc1c[c]n[nH]1 + F[C](F)F", "bond_dissociation_enthalpy_kj_per_mol": 476.7}
{"bond": "C-F", "radicals_formed": "Cc1cc([C](F)F)n[nH]1 + [F]", "bond_dissociation_enthalpy_kj_per_mol": 529.6}
{"bond": "C-H", "radicals_formed": "[CH2]c1cc(C(F)(F)F)n[nH]1 + [H]", "bond_dissociation_enthalpy_kj_per_mol": 378.4}
{"bond": "C-H", "radicals_formed": "Cc1[c]c(C(F)(F)F)n[nH]1 + [H]", "bond_dissociation_enthalpy_kj_per_mol": 509.8}
{"bond": "N-H", "radicals_formed": "CC1=CC(C(F)(F)F)=N[N]1 + [H]", "bond_dissociation_enthalpy_kj_per_mol": 449.4}